## Bond dissociation enthalpies, computed (gas phase, 298.15 K, ±0.4 kcal/mol)

### 2-cyanothiophene, N#Cc1cccs1

bond	radicals formed	bond dissociation enthalpy (kcal/mol)
C-H	N#Cc1c[c]cs1 + hydrogen atom, [H]	116.3
C-H	N#Cc1[c]ccs1 + hydrogen atom, [H]	117.2
C-H	N#Cc1cc[c]s1 + hydrogen atom, [H]	118.1
C-C	[C]#N + [c]1cccs1	137.3

### CC(C#N)CCCl

bond	radicals formed	bond dissociation enthalpy (kcal/mol)
C-C	C[CH]C#N + [CH2]CCl	81.3
C-C	methyl radical, [CH3] + N#C[CH]CCCl	83.3
C-Cl	[CH2]CC(C)C#N + chlorine atom, [Cl]	85.1
C-C	[CH2]C(C)C#N + [CH2]Cl	90.4
C-H	C[C](C#N)CCCl + hydrogen atom, [H]	91.5
C-H	CC(C#N)C[CH]Cl + hydrogen atom, [H]	98.0
C-H	CC(C#N)[CH]CCl + hydrogen atom, [H]	100.2
C-H	[CH2]C(C#N)CCCl + hydrogen atom, [H]	103.1
C-C	C[CH]CCCl + [C]#N	119.9

### c1nsc2c1CCCN2

bond	radicals formed	bond dissociation enthalpy (kcal/mol)
N-H	c1nsc2c1CCC[N]2 + hydrogen atom, [H]	83.6
C-H	[CH]1CCNc2sncc21 + hydrogen atom, [H]	87.5
C-H	[CH]1CCc2cnsc2N1 + hydrogen atom, [H]	91.3
C-H	[CH]1CNc2sncc2C1 + hydrogen atom, [H]	100.2
C-H	[c]1nsc2c1CCCN2 + hydrogen atom, [H]	109.3

### CC=C=CO

bond	radicals formed	bond dissociation enthalpy (kcal/mol)
C-C	methyl radical, [CH3] + [CH]=C=CO	77.1
C-O	[CH]=C=CC + hydroxyl radical, [OH]	83.9
O-H	CC=C=C[O] + hydrogen atom, [H]	84.4
C-H	C[C]=C=CO + hydrogen atom, [H]	84.7
C-H	[CH2]C=C=CO + hydrogen atom, [H]	88.3
C-H	CC=C=[C]O + hydrogen atom, [H]	96.7